# Proton affinities (calculated, isolated molecules, 298.15 K, ±2 kJ/mol)

## c1occ2c1CCN2

| ion formed | atom | proton affinity (kJ/mol) |
| --- | --- | --- |
| c1occ2c1CC[NH2+]2 | N | 905 |

## c1occ2c1CCNC2

| ion formed | atom | proton affinity (kJ/mol) |
| --- | --- | --- |
| c1occ2c1CC[NH2+]C2 | N | 939 |